Tautomers, computed (gas phase, 298.15 K, ±1.7 to 4 kJ/mol)

| tautomer A | tautomer B | ΔH (A to B) (kJ/mol) | ΔG (A to B) (kJ/mol) |
| --- | --- | --- | --- |
| CC(C)CCCc1cnnnc1NS(=O)(=O)c1ncccn1 | CC(C)CCCc1cnn[nH]c1=NS(=O)(=O)c1ncccn1 | -17.9 | -17.2 |
| CC(C)CCCc1cnnnc1NS(=O)(=O)c1ncccn1 | CC(C)CCCc1c[nH]nnc1=NS(=O)(=O)c1ncccn1 | 34.6 | 33.7 |
| CC(C)Cc1ncn[nH]1 | CC(C)Cc1nnc[nH]1 | 25.4 | 25.0 |
| CC(C)Cc1ncn[nH]1 | CC(C)Cc1nc[nH]n1 | 4.4 | 4.6 |
| CC(C)Cc1ncn[nH]1 | CC(C)C=C1NC=NN1 | 125.5 | 124.2 |
| CC(C)Cc1ncn[nH]1 | CC(C)C=C1N=CNN1 | 148.2 | 148.0 |
| CC(C)N(C(=O)CNN)C1CNC(N)C(F)(S(C)(=O)=O)C1 | CC(C)N(C(O)=CNN)C1CNC(N)C(F)(S(C)(=O)=O)C1 | 115.9 | 116.5 |
| CC(C)N(C(=O)Nc1c[nH]cc1[Si](C)(C)C)c1cccnc1 | CC(C)N(C(O)=Nc1c[nH]cc1[Si](C)(C)C)c1cccnc1 | 64.3 | 65.1 |
| CC(C)N(C(=O)c1ncc[nH]1)c1ccncn1 | CC(C)N(C(O)=C1N=CC=N1)c1ccncn1 | 75.5 | 75.9 |
| CC(C)N(C(=O)c1ncc[nH]1)c1ccncn1 | CC(C)N(C(=O)C1N=CC=N1)c1ccncn1 | 95.8 | 94.3 |
| CC(C)N1CCOC1Nc1nc2csnc2nc1C=NO | CC(C)N1CCOC1N=c1[nH]c2csnc2nc1C=NO | 56.0 | 56.4 |
| CC(C)N1CCOC1Nc1nc2csnc2nc1C=NO | CC(C)N1CCOC1NC1=Nc2csnc2NC1=C=NO | 111.0 | 108.0 |
| CC(C)N1CCOC1Nc1nc2csnc2nc1C=NO | CC(C)N1CCOC1Nc1nc2c(nc1=C=NO)NSC=2 | 161.0 | 154.3 |
| CC(C)N1CCOC1Nc1nc2csnc2nc1C=NO | CC(C)N1CCOC1N=C1Nc2csnc2NC1=C=NO | 148.3 | 144.0 |
| CC(C)NC(=O)C1CC1C(C)(C)C | CC(C)N=C(O)C1CC1C(C)(C)C | 68.6 | 69.6 |
| CC(C)NC(=O)C1CC1C(C)(C)C | CC(C)NC(O)=C1CC1C(C)(C)C | 150.5 | 149.9 |
| CC(C)NC(=O)c1cc2ccncc2cc1NO | CC(C)N=C(O)C1=C(N=O)CC2=CNC=CC2=C1 | 222.5 | 220.3 |
| CC(C)NC(=O)c1cc2ccncc2cc1NO | CC(C)NC(=O)C1C=c2ccncc2=CC1=NO | 114.2 | 114.0 |
| CC(C)NC(=O)c1cc2ccncc2cc1NO | CC(C)N=C(O)C1=Cc2ccncc2CC1=NO | 74.5 | 74.7 |
| CC(C)NC(=O)c1cc2ccncc2cc1NO | CC(C)NC(=O)C1C=C2C=CNC=C2C=C1N=O | 151.3 | 151.0 |
| CC(C)NCn1c(NN)ccc1C(O)c1ncncn1 | CC(C)NCN1C(C(O)c2ncncn2)=CCC1=NN | 7.9 | 6.0 |
| CC(C)NNC(C)Oc1ncn[nH]1 | CC(C)NNC(C)Oc1nnc[nH]1 | 25.4 | 25.4 |
| CC(C)NNC(C)Oc1ncn[nH]1 | CC(C)NNC(C)Oc1nc[nH]n1 | 16.2 | 16.6 |